## Enthalpies of homolysis, calculated (gas phase, 298.15 K, some bonds left out, ±0.5 kcal/mol)

### CC(=O)Nc1ccc(C(N)=O)s1

bond	radicals formed	enthalpy of homolysis (kcal/mol)
C-H	CC(=O)Nc1[c]cc(C(N)=O)s1 + [H]	116.3
C-H	CC(=O)Nc1c[c]c(C(N)=O)s1 + [H]	114.9
C-N	CC([NH])=O + NC(=O)c1cc[c]s1	113.2
N-H	CC(=O)Nc1ccc(C([NH])=O)s1 + [H]	110.1
C-C	CC(=O)Nc1cc[c]s1 + N[C]=O	106.6
C-N	CC(=O)Nc1ccc([C]=O)s1 + [NH2]	96.5
C-C	[CH3] + NC(=O)c1ccc(N[C]=O)s1	90.2
N-H	CC(=O)[N]c1ccc(C(N)=O)s1 + [H]	85.7
C-N	C[C]=O + [NH]c1ccc(C(N)=O)s1	75.2

### CC(=O)Nc1ccc(CN)s1

bond	radicals formed	enthalpy of homolysis (kcal/mol)
C-H	CC(=O)Nc1[c]cc(CN)s1 + [H]	115.8
C-H	CC(=O)Nc1c[c]c(CN)s1 + [H]	115.2
C-N	CC([NH])=O + NCc1cc[c]s1	111.9
N-H	CC(=O)Nc1ccc(C[NH])s1 + [H]	100.8
C-C	CC(=O)Nc1cc[c]s1 + [CH2]N	100.3
C-H	[CH2]C(=O)Nc1ccc(CN)s1 + [H]	97.6
C-C	[CH3] + NCc1ccc(N[C]=O)s1	89.7
N-H	CC(=O)[N]c1ccc(CN)s1 + [H]	84.3
C-H	CC(=O)Nc1ccc([CH]N)s1 + [H]	78.5
C-N	C[C]=O + [NH]c1ccc(CN)s1	74.1
C-N	[CH2]c1ccc(NC(C)=O)s1 + [NH2]	69.8

### CC(=O)Nc1ccc([N+](=O)[O-])s1

bond	radicals formed	enthalpy of homolysis (kcal/mol)
C-H	CC(=O)Nc1c[c]c([N+](=O)[O-])s1 + [H]	118.3
C-H	CC(=O)Nc1[c]cc([N+](=O)[O-])s1 + [H]	116.6
C-N	CC([NH])=O + O=[N+]([O-])c1cc[c]s1	113.9
C-H	[CH2]C(=O)Nc1ccc([N+](=O)[O-])s1 + [H]	97.8
C-C	[CH3] + O=[C]Nc1ccc([N+](=O)[O-])s1	91.3
N-H	CC(=O)[N]c1ccc([N+](=O)[O-])s1 + [H]	88.1
C-N	C[C]=O + [NH]c1ccc([N+](=O)[O-])s1	76.6
C-N	CC(=O)Nc1cc[c]s1 + O=[N+][O-]	76.1

### CC(=O)Oc1ccc(Br)s1

bond	radicals formed	enthalpy of homolysis (kcal/mol)
C-H	CC(=O)Oc1c[c]c(Br)s1 + [H]	116.5
C-H	CC(=O)Oc1[c]cc(Br)s1 + [H]	116.0
C-O	CC([O])=O + Brc1cc[c]s1	99.3
C-H	[CH2]C(=O)Oc1ccc(Br)s1 + [H]	98.1
C-C	[CH3] + O=[C]Oc1ccc(Br)s1	93.9
C-Br	CC(=O)Oc1cc[c]s1 + [Br]	83.2
C-O	C[C]=O + [O]c1ccc(Br)s1	58.3

### CC(=O)Oc1ccc(C(=O)O)s1

bond	radicals formed	enthalpy of homolysis (kcal/mol)
C-H	CC(=O)Oc1c[c]c(C(=O)O)s1 + [H]	116.4
C-H	CC(=O)Oc1[c]cc(C(=O)O)s1 + [H]	116.4
C-C	CC(=O)Oc1cc[c]s1 + O=[C]O	111.9
O-H	CC(=O)Oc1ccc(C([O])=O)s1 + [H]	108.8
C-O	CC(=O)Oc1ccc([C]=O)s1 + [OH]	106.4
C-O	CC([O])=O + O=C(O)c1cc[c]s1	100.0
C-H	[CH2]C(=O)Oc1ccc(C(=O)O)s1 + [H]	98.2
C-C	[CH3] + O=[C]Oc1ccc(C(=O)O)s1	94.1
C-O	C[C]=O + [O]c1ccc(C(=O)O)s1	61.1

### CC(=O)Oc1ccc(C(C)C)s1

bond	radicals formed	enthalpy of homolysis (kcal/mol)
C-H	CC(=O)Oc1[c]cc(C(C)C)s1 + [H]	116.3
C-H	CC(=O)Oc1c[c]c(C(C)C)s1 + [H]	115.1
C-C	CC(=O)Oc1cc[c]s1 + C[CH]C	106.4
C-H	[CH2]C(C)c1ccc(OC(C)=O)s1 + [H]	101.9
C-O	CC([O])=O + CC(C)c1cc[c]s1	99.7
C-H	[CH2]C(=O)Oc1ccc(C(C)C)s1 + [H]	98.3
C-C	[CH3] + CC(C)c1ccc(O[C]=O)s1	93.4
C-H	C[C](C)c1ccc(OC(C)=O)s1 + [H]	82.7
C-C	C[CH]c1ccc(OC(C)=O)s1 + [CH3]	74.4
C-O	C[C]=O + CC(C)c1ccc([O])s1	58.4

### CC(=O)Oc1ccc(CN)s1

bond	radicals formed	enthalpy of homolysis (kcal/mol)
C-H	CC(=O)Oc1[c]cc(CN)s1 + [H]	116.0
C-H	CC(=O)Oc1c[c]c(CN)s1 + [H]	115.0
N-H	CC(=O)Oc1ccc(C[NH])s1 + [H]	101.1
C-C	CC(=O)Oc1cc[c]s1 + [CH2]N	100.4
C-O	CC([O])=O + NCc1cc[c]s1	99.5
C-H	[CH2]C(=O)Oc1ccc(CN)s1 + [H]	98.0
C-C	[CH3] + NCc1ccc(O[C]=O)s1	93.6
C-H	CC(=O)Oc1ccc([CH]N)s1 + [H]	78.8
C-N	[CH2]c1ccc(OC(C)=O)s1 + [NH2]	70.3
C-O	C[C]=O + NCc1ccc([O])s1	58.8

### CC(=O)Oc1ccc(CO)s1

bond	radicals formed	enthalpy of homolysis (kcal/mol)
C-H	CC(=O)Oc1[c]cc(CO)s1 + [H]	116.2
C-H	CC(=O)Oc1c[c]c(CO)s1 + [H]	115.1
O-H	CC(=O)Oc1ccc(C[O])s1 + [H]	106.4
C-C	CC(=O)Oc1cc[c]s1 + [CH2]O	104.3
C-O	CC([O])=O + OCc1cc[c]s1	99.6
C-H	[CH2]C(=O)Oc1ccc(CO)s1 + [H]	98.1
C-C	[CH3] + O=[C]Oc1ccc(CO)s1	93.6
C-H	CC(=O)Oc1ccc([CH]O)s1 + [H]	83.0
C-O	[CH2]c1ccc(OC(C)=O)s1 + [OH]	78.4
C-O	C[C]=O + [O]c1ccc(CO)s1	59.6